Tautomers (calculated, gas phase, 298.15 K, from a machine-learned potential, ±1.5 kJ/mol):

{"tautomer_a": "C=C(O)C(O)=CCO", "tautomer_b": "CC(=O)C(=O)CCO", "delta_h_a_to_b_kj_per_mol": -71.7, "delta_g_a_to_b_kj_per_mol": -76.2}
{"tautomer_a": "CC(=O)C(O)=CCO", "tautomer_b": "CC(=O)C(=O)CCO", "delta_h_a_to_b_kj_per_mol": -17.3, "delta_g_a_to_b_kj_per_mol": -17.7}
{"tautomer_a": "C=C(O)C(=O)CCO", "tautomer_b": "CC(=O)C(=O)CCO", "delta_h_a_to_b_kj_per_mol": -26.0, "delta_g_a_to_b_kj_per_mol": -28.0}